**Reaction enthalpies from bond strengths (calculated, isolated molecules, 298.15 K, bond dissociation enthalpies in kcal/mol, ±0.5 kcal/mol)**

CC(=O)OC(O)C(=O)OCO + hydrogen sulfide, S → OCS + CC(=O)OC(O)C(=O)O: ΔH 0.7 kcal/mol
  broken: C-O in CC(=O)OC(O)C(=O)OCO 94.4, S-H in hydrogen sulfide, S 90.9
  formed: C-S in OCS 72.8, O-H in CC(=O)OC(O)C(=O)O 111.8